Proton affinities of CN(C)CC(O)CCC(=O)O, calculated (gas phase, 298.15 K, machine-learned potential, ±2 kJ/mol):

ion formed: atom; proton affinity (kJ/mol)
C[NH+](C)CC(O)CCC(=O)O: N; 975.2